Computed conformers of O=C1[C@H](CO)CC[C@H]1OC(F)(F)F (gas phase, atoms numbered as in the SMILES, hydrogens last, from a machine-learned potential, ±0.4 kJ/mol)

conformer: shape, energy above the lowest (kJ/mol)
1: C2-C3-C4-O5 66°; C3-C4-O5-H17 -52°; C7-C8-O9-C10 -101°; C8-O9-C10-F11 177°; hydrogen bond O5-H···O1 2.14 Å, 0.0
2: C2-C3-C4-O5 65°; C3-C4-O5-H17 -54°; C7-C8-O9-C10 50°; C8-O9-C10-F11 160°; hydrogen bond O5-H···O1 2.14 Å, 6.1
3: C2-C3-C4-O5 177°; C3-C4-O5-H17 -178°; C7-C8-O9-C10 -97°; C8-O9-C10-F11 -63°, 6.8
4: C2-C3-C4-O5 -65°; C3-C4-O5-H17 169°; C7-C8-O9-C10 -103°; C8-O9-C10-F11 -63°, 7.4
5: C2-C3-C4-O5 -63°; C3-C4-O5-H17 163°; C7-C8-O9-C10 47°; C8-O9-C10-F11 -79°, 8.6